## Computed isomers (gas phase, 298.15 K, ±3 kJ/mol)

### C7H10BrN3O2S

{"isomer": "CN(C)c1nc(Br)cc(S(C)(=O)=O)n1", "delta_h_relative_to_the_lowest_isomer_listed_kj_per_mol": 0}
{"isomer": "CCOCC(=O)[C@H](N)c1nc(Br)ns1", "delta_h_relative_to_the_lowest_isomer_listed_kj_per_mol": 15}
{"isomer": "C[C@H](CS(C)(=O)=O)c1nnncc1Br", "delta_h_relative_to_the_lowest_isomer_listed_kj_per_mol": 154}

### C10H17N5O3S

{"isomer": "NCS(=O)(=O)c1n[nH]c(C(=O)NC2CCCCC2)n1", "delta_h_relative_to_the_lowest_isomer_listed_kj_per_mol": 0}
{"isomer": "COC(=O)[C@H](N)[C@@H]1CCC[C@H](CNc2nnno2)S1", "delta_h_relative_to_the_lowest_isomer_listed_kj_per_mol": 151}